Conformers, computed (gas phase, atoms numbered as in the SMILES, hydrogens last, ±0.004 eV)

**C[Si](C)(C)[C@@H]1C[C@H](OCc2cnc(C=O)nc2Cl)[C@@H](B(O)O)O1**

conformer,shape,relative energy (eV)
1,C1-Si2-C5-C6 58°; C6-C7-O8-C9 167°; C7-O8-C9-C10 -74°; O8-C9-C10-C11 110°; N12-C13-C14-O15 -179°; hydrogen bond O21-H···O23 2.14 Å,0.000
2,C1-Si2-C5-C6 87°; C6-C7-O8-C9 172°; C7-O8-C9-C10 179°; O8-C9-C10-C11 -1°; N12-C13-C14-O15 -1°; hydrogen bond O22-H···O23 2.15 Å,0.002
3,C1-Si2-C5-C6 -65°; C6-C7-O8-C9 171°; C7-O8-C9-C10 174°; O8-C9-C10-C11 101°; N12-C13-C14-O15 0°; hydrogen bond O21-H···O23 2.16 Å,0.030

**C[Si](C)(C)[C@@H]1C[C@@H](S(=O)(=O)c2cnn[nH]2)CC[C@H]1CO**

conformer,shape,relative energy (eV)
1,C1-Si2-C5-C6 -155°; C6-C7-S8-O9 -54°; C7-S8-C11-C12 80°; C17-C18-C19-O20 -174°; C18-C19-O20-H43 -178°; Si2 on C5 axial; S8 on C7 equatorial; C19 on C18 axial,0.000
2,C1-Si2-C5-C6 -166°; C6-C7-S8-O9 173°; C7-S8-C11-C12 79°; C17-C18-C19-O20 -174°; C18-C19-O20-H43 -177°; Si2 on C5 axial; S8 on C7 equatorial; C19 on C18 axial,0.004
3,C1-Si2-C5-C6 82°; C6-C7-S8-O9 48°; C7-S8-C11-C12 83°; C17-C18-C19-O20 -58°; C18-C19-O20-H43 179°; Si2 on C5 axial; S8 on C7 equatorial; C19 on C18 axial,0.015
4,C1-Si2-C5-C6 84°; C6-C7-S8-O9 -63°; C7-S8-C11-C12 74°; C17-C18-C19-O20 -173°; C18-C19-O20-H43 -178°; Si2 on C5 axial; S8 on C7 equatorial; C19 on C18 axial,0.016
5,C1-Si2-C5-C6 54°; C6-C7-S8-O9 173°; C7-S8-C11-C12 82°; C17-C18-C19-O20 -63°; C18-C19-O20-H43 -71°,0.055

**C[Si](C)(C)[C@@H]1C[C@H](S(=O)(=O)c2cnn[nH]2)CC[C@H]1CO**

conformer,shape,relative energy (eV)
1,C1-Si2-C5-C6 81°; C6-C7-S8-O9 54°; C7-S8-C11-C12 -79°; C17-C18-C19-O20 68°; C18-C19-O20-H43 -177°; Si2 on C5 equatorial; S8 on C7 equatorial; C19 on C18 equatorial,0.000
2,C1-Si2-C5-C6 -39°; C6-C7-S8-O9 47°; C7-S8-C11-C12 81°; C17-C18-C19-O20 68°; C18-C19-O20-H43 -179°; Si2 on C5 equatorial; S8 on C7 equatorial; C19 on C18 equatorial,0.003
3,C1-Si2-C5-C6 82°; C6-C7-S8-O9 -52°; C7-S8-C11-C12 74°; C17-C18-C19-O20 67°; C18-C19-O20-H43 81°; Si2 on C5 equatorial; S8 on C7 equatorial; C19 on C18 equatorial,0.008
4,C1-Si2-C5-C6 -156°; C6-C7-S8-O9 61°; C7-S8-C11-C12 82°; C17-C18-C19-O20 68°; C18-C19-O20-H43 -177°; Si2 on C5 equatorial; S8 on C7 equatorial; C19 on C18 equatorial,0.021
5,C1-Si2-C5-C6 -152°; C6-C7-S8-O9 173°; C7-S8-C11-C12 75°; C17-C18-C19-O20 -56°; C18-C19-O20-H43 -178°; Si2 on C5 equatorial; S8 on C7 equatorial; C19 on C18 equatorial,0.026

**C[Si](C)(C)[C@@H]1C[C@@H](S)C[C@@H]2C[C@@H]21**

conformer,shape,relative energy (eV)
1,C1-Si2-C5-C6 -179°; C6-C7-S8-H26 73°,0.000
2,C1-Si2-C5-C6 -61°; C6-C7-S8-H26 -168°,0.032
3,C1-Si2-C5-C6 60°; C6-C7-S8-H26 -58°,0.037
4,C1-Si2-C5-C6 -53°; C6-C7-S8-H26 66°,0.147
5,C1-Si2-C5-C6 -174°; C6-C7-S8-H26 -61°,0.156

**C[Si](C)(C)[C@@H]1C[C@@H](S)C[C@@H]2C[C@H]21**

conformer,shape,relative energy (eV)
1,C1-Si2-C5-C6 175°; C6-C7-S8-H26 -62°,0.000
2,C1-Si2-C5-C6 -65°; C6-C7-S8-H26 177°,0.018

**C[Si](C)(C)[C@@H]1C[C@@H](S)C[C@H]2C[C@@H]21**

conformer,shape,relative energy (eV)
1,C1-Si2-C5-C6 176°; C6-C7-S8-H26 65°; Si2 on C5 axial; S8 on C7 equatorial; C11 on C10 equatorial; C11 on C12 equatorial,0.000
2,C1-Si2-C5-C6 53°; C6-C7-S8-H26 -176°; Si2 on C5 axial; S8 on C7 equatorial; C11 on C10 equatorial; C11 on C12 equatorial,0.017
3,C1-Si2-C5-C6 -177°; C6-C7-S8-H26 -57°,0.040
4,C1-Si2-C5-C6 62°; C6-C7-S8-H26 -176°,0.059
5,C1-Si2-C5-C6 62°; C6-C7-S8-H26 60°,0.072